**Enthalpies of isomers (computed, isolated molecules, 298.15 K)**

C14H25NO4S (±0.3 kcal/mol)

isomer: relative enthalpy (kcal/mol)
C=C[C@@]12CCC[C@@H]1N[C@@H](OCS(C)(=O)=O)CCC[C@@H]2O: 0.0
C=C[C@@]12CCC[C@H]1N[C@@H](OCS(C)(=O)=O)CCC[C@@H]2O: 0.3
C=C[C@@]12CCC[C@@H]1N[C@H](OCS(C)(=O)=O)CCC[C@H]2O: 1.0
C=C[C@@]12CCC[C@H]1N[C@@H](OCS(C)(=O)=O)CCC[C@H]2O: 2.8

C7H8N2OS2 (±0.5 kcal/mol)

CC(=O)NC(=S)Nc1cccs1: 0.0
S=C(Nc1cccs1)N[C@@H]1CO1: 44.0
S=C(NS)NOc1ccccc1: 59.7

C11H10N6O2S2 (±0.3 kcal/mol)

COC(=O)/C(=C/S[C@@H]1Cc2ncncc2S1)c1nnn[nH]1: 0.0
COC(=O)/C(=C\S[C@@H]1Cc2ncncc2S1)c1nnn[nH]1: 1.8

C7H12N2OS (±0.2 kcal/mol)

C=C[C@@]1(C(N)=O)CS[C@H](N)C1: 0.0
C=C[C@@]1(C(N)=O)CS[C@@H](N)C1: 0.4

C5H9NO2 (±0.18 kcal/mol)

C=C(C)/C(CO)=N/O: 0.0
C=C(C)/C(CO)=N\O: 1.9

C7H9NO (±0.4 kcal/mol)

CC#C[C@@H](CO)CC#N: 0.0
C#CC[C@@H](CO)CC#N: 3.1
C#C[C@@H](CC(=C)C)N=O: 62.4